Geometry and vibrations (computed, gas phase, Å, at the energy minimum):

**C[S@@](=O)C1=C[C@@H](c2ccco2)C1, C9H10O2S**

Vibrational wavenumbers, cm⁻¹: 41, 44, 56, 124, 144, 175, 227, 264, 279, 345, 392, 419, 468, 558, 610, 642, 690, 700, 749, 821, 863, 879, 884, 897, 903, 945, 963, 969, 971, 1018, 1032, 1102, 1108, 1114, 1148, 1167, 1187, 1198, 1220, 1261, 1268, 1328, 1352, 1427, 1453, 1472, 1478, 1550, 1628, 1641, 3043, 3065, 3067, 3127, 3150, 3160, 3230, 3258, 3269, 3293
Zero-point energy: 107.0 kcal/mol
Entropy at 298.15 K (vibrations below 60 cm^-1 counted as 60): 450.3 J/(mol K)
Rotational constants (GHz): 2.205, 0.385, 0.376

22
C[S@@](=O)C1=C[C@@H](c2ccco2)C1
H -0.6557 0.7428 -4.2088
H -0.0331 -2.8522 1.7321
C 0.6746 -0.1618 1.5756
H -1.3714 0.3763 2.2388
H 1.3541 -2.6624 0.6055
O -1.9098 1.6108 -1.3179
C -0.8536 0.9631 -3.1753
C 1.0487 -2.7655 1.6445
H 1.0559 0.4685 -2.0752
H 2.0738 1.2557 0.5914
C -0.6486 1.2282 -0.9663
C -0.3127 1.2996 0.4715
S 1.6037 -1.3060 2.5405
H 1.5329 -3.6228 2.1047
C 0.0399 0.8215 -2.0632
O 3.0272 -1.0945 2.1969
H -0.6127 2.2635 0.8851
C -2.0122 1.4414 -2.6652
H -2.9573 1.7070 -3.1005
C -0.8027 0.0917 1.3555
C 1.0957 0.8703 0.8342
H -1.3366 -0.6750 0.7963

**C[S@@](=O)C1=C[C@H](c2ccco2)C1, C9H10O2S**

Vibrational wavenumbers, cm⁻¹: 42, 49, 52, 123, 149, 158, 227, 241, 318, 335, 407, 421, 456, 552, 609, 644, 690, 700, 748, 820, 863, 878, 883, 897, 902, 944, 963, 968, 973, 1018, 1031, 1102, 1105, 1117, 1148, 1167, 1187, 1198, 1219, 1261, 1269, 1327, 1352, 1426, 1453, 1472, 1478, 1549, 1626, 1641, 3044, 3065, 3068, 3127, 3150, 3161, 3230, 3259, 3269, 3293
Zero-point energy: 107.0 kcal/mol
Entropy at 298.15 K (vibrations below 60 cm^-1 counted as 60): 450.6 J/(mol K)
Rotational constants (GHz): 2.593, 0.369, 0.343

22
C[S@@](=O)C1=C[C@H](c2ccco2)C1
H -0.8631 0.8379 1.2003
C 1.0284 -0.1804 -0.6953
C 1.0751 0.8720 0.1313
C -1.2578 -1.2461 -0.4299
H 0.4788 0.1215 2.1343
C -1.8170 -0.9513 -1.6311
S 1.9376 2.3978 -0.0442
O -2.1458 -1.9306 0.3474
C 0.0883 0.3138 1.1360
C 2.9451 2.1994 1.4345
H 3.5704 3.0850 1.5124
H -4.0902 -2.5940 0.0947
C -3.2864 -2.0669 -0.3839
O 2.8341 2.2475 -1.2118
H 0.4693 -1.8312 0.6542
H 1.5053 -0.4012 -1.6378
H -1.3423 -0.4162 -2.4343
H 2.2946 2.1209 2.3043
C -3.1452 -1.4902 -1.6000
C 0.0527 -0.9400 0.1827
H -3.8869 -1.4546 -2.3774
H 3.5550 1.3071 1.3138

**C=CCC[C@@H](C)Cc1ccccc1, C13H18**

Vibrational wavenumbers, cm⁻¹: 29, 36, 58, 88, 92, 149, 192, 228, 256, 303, 343, 367, 394, 412, 419, 479, 503, 600, 629, 656, 712, 750, 807, 823, 854, 861, 886, 917, 930, 933, 946, 970, 988, 1004, 1018, 1023, 1043, 1050, 1068, 1084, 1118, 1149, 1165, 1173, 1198, 1220, 1237, 1253, 1269, 1317, 1325, 1336, 1342, 1357, 1363, 1388, 1402, 1414, 1459, 1484, 1486, 1490, 1499, 1505, 1508, 1533, 1632, 1654, 1692, 3013, 3020, 3024, 3032, 3033, 3056, 3077, 3086, 3098, 3117, 3133, 3142, 3162, 3169, 3184, 3192, 3206, 3232
Zero-point energy: 172.8 kcal/mol
Entropy at 298.15 K (vibrations below 60 cm^-1 counted as 60): 479.6 J/(mol K)
Rotational constants (GHz): 1.410, 0.439, 0.368

31
C=CCC[C@@H](C)Cc1ccccc1
C -0.2475 -1.6772 -1.5740
C 0.4114 -1.0772 -0.3386
H 2.2571 0.9459 2.5232
H -0.9426 -2.4705 -1.2891
H -0.1338 -0.0526 1.4794
C -3.3229 1.6733 -1.1137
H -3.1412 3.6849 -1.8427
H -4.3543 1.5688 -1.4209
H 1.1046 -0.2945 -0.6621
C 2.9747 0.6679 1.7614
H -0.7805 3.9072 -1.1258
H 0.5001 -2.1113 -2.2380
H -3.2116 -0.3105 -0.3010
H -1.3494 -1.1802 0.8956
H 1.8991 -2.6151 -0.3132
C 1.2126 -2.1482 0.3991
C -0.6779 1.9251 -0.3160
H 2.5796 -2.4897 2.0105
C 2.9768 -0.5547 1.2315
C -2.6429 2.8616 -1.3509
C -1.3161 2.9849 -0.9486
C -2.6778 0.6140 -0.4816
H 3.6907 1.4174 1.4565
C -1.3496 0.7245 -0.0757
H 0.5312 -2.9370 0.7320
H 1.3594 -1.2943 2.3932
H 3.7093 -0.7950 0.4663
C 2.0205 -1.6452 1.5995
H 0.3541 2.0263 -0.0017
C -0.6280 -0.4211 0.5791
H -0.8048 -0.9276 -2.1338

**O=C(CC(F)(F)F)CC(F)(F)F, C5H4F6O**

Vibrational wavenumbers, cm⁻¹: 17, 36, 54, 96, 142, 162, 261, 322, 363, 377, 428, 474, 537, 538, 542, 546, 612, 662, 720, 808, 870, 878, 951, 964, 1075, 1128, 1192, 1204, 1230, 1288, 1289, 1307, 1330, 1379, 1387, 1469, 1473, 1782, 3094, 3095, 3162, 3163
Zero-point energy: 60.6 kcal/mol
Entropy at 298.15 K (vibrations below 60 cm^-1 counted as 60): 438.0 J/(mol K)
Rotational constants (GHz): 1.564, 0.576, 0.501

16
O=C(CC(F)(F)F)CC(F)(F)F
F 2.0211 0.1196 -0.7191
H -0.7868 -1.5215 1.6323
O -1.1388 0.9013 1.7724
C 1.5535 1.3002 -0.2909
H 0.6875 -1.3471 0.6516
C -0.5368 0.4268 0.8416
F 2.0958 1.5235 0.9110
C -1.0779 -1.6775 -0.4533
C -0.3645 -1.0803 0.7341
H -0.2541 2.3505 0.0032
H -0.3259 1.0565 -1.2154
F -2.3580 -1.2935 -0.4982
C 0.0467 1.3334 -0.2307
F -1.0560 -3.0091 -0.3985
F 2.0138 2.2344 -1.1232
F -0.5193 -1.3172 -1.6167

**CO/N=C/c1nc2c(o1)[C@@H]([C@@H](Cl)COC(F)(F)F)NCO2, C10H11ClF3N3O4**

Vibrational wavenumbers, cm⁻¹: 18, 22, 30, 51, 57, 79, 89, 100, 126, 144, 164, 176, 189, 218, 234, 271, 296, 317, 341, 362, 411, 427, 441, 448, 464, 515, 558, 579, 619, 620, 625, 695, 702, 720, 723, 747, 768, 832, 864, 894, 943, 953, 963, 970, 994, 1008, 1033, 1083, 1110, 1129, 1155, 1166, 1184, 1195, 1200, 1216, 1230, 1247, 1260, 1295, 1304, 1308, 1314, 1323, 1346, 1371, 1393, 1408, 1439, 1465, 1470, 1491, 1501, 1506, 1515, 1517, 1562, 1664, 1686, 3049, 3057, 3068, 3080, 3099, 3130, 3130, 3165, 3170, 3170, 3570
Zero-point energy: 143.7 kcal/mol
Entropy at 298.15 K (vibrations below 60 cm^-1 counted as 60): 608.8 J/(mol K)
Rotational constants (GHz): 0.301, 0.237, 0.139

32
CO/N=C/c1nc2c(o1)[C@@H]([C@@H](Cl)COC(F)(F)F)NCO2
C -0.2060 1.2600 1.6326
F 0.8374 -3.7732 -0.3813
C 0.6588 1.1966 -0.3282
C 0.6025 2.4705 0.1261
C 1.2471 3.1774 -1.9247
H 0.2605 3.0870 -2.3824
Cl 1.3011 -0.4547 -4.0040
H -1.1148 -0.6010 -1.2456
C 0.3750 0.1324 -2.5978
C -0.1081 -3.0330 -0.9281
H -0.8866 -2.6873 4.2609
H 2.1123 0.0272 -1.3681
C -1.8414 -2.1659 4.2833
N 1.9704 1.9623 -2.1280
O 0.1319 0.3926 0.6523
N 0.0517 2.5127 1.3806
N -1.0468 -0.4900 2.9680
F -1.0312 -2.7676 -0.0007
C 1.3332 0.7600 -1.5794
H 1.7907 4.0086 -2.3580
H -1.0765 1.4873 3.6085
O 0.4601 -1.9253 -1.4227
H -2.3315 -2.3195 5.2394
O -1.6421 -0.7597 4.1818
C -0.8227 0.7635 2.8428
H -1.0283 -1.4802 -2.7968
C -0.4493 -0.9920 -2.0153
H -2.4749 -2.5193 3.4725
H -0.3082 0.8922 -2.9748
O 1.0306 3.5516 -0.5386
H 2.9209 2.0442 -1.7983
F -0.7156 -3.7574 -1.8759